Calculated positions (Å), relaxed molecules. Atoms in the order of the SMILES, hydrogens last

## CC(=O)C/C=C(/C)c1ccc(Cl)cc1

27
CC(=O)C/C=C(/C)c1ccc(Cl)cc1
C -3.463 -0.433 1.742
C -2.073 -0.923 1.427
O -1.866 -2.038 1.004
C -0.953 0.080 1.653
C 0.416 -0.517 1.685
C 1.322 -0.460 0.701
C 2.693 -1.052 0.862
C 1.026 0.165 -0.613
C 1.814 1.208 -1.103
C 1.543 1.794 -2.333
C 0.479 1.318 -3.089
Cl 0.139 2.040 -4.626
C -0.309 0.272 -2.635
C -0.031 -0.300 -1.397
H -3.576 -0.351 2.824
H -4.200 -1.128 1.354
H -3.622 0.562 1.324
H -1.163 0.613 2.584
H -1.042 0.822 0.853
H 0.691 -1.033 2.599
H 2.825 -1.465 1.860
H 3.465 -0.301 0.694
H 2.853 -1.845 0.129
H 2.641 1.580 -0.514
H 2.146 2.609 -2.706
H -1.126 -0.092 -3.242
H -0.632 -1.125 -1.037

Bonds of each atom but hydrogen, with their lengths:
C1: C2 1.507, H15 1.091, H16 1.085, H17 1.091
C2: C1 1.507, O3 1.210, C4 1.520
O3: C2 1.210
C4: C2 1.520, C5 1.494, H18 1.093, H19 1.095
C5: C4 1.494, C6 1.339, H20 1.085
C6: C5 1.339, C7 1.502, C8 1.485
C7: C6 1.502, H21 1.088, H22 1.090, H23 1.092
C8: C6 1.485, C9 1.396, C14 1.396
C9: C8 1.396, C10 1.389, H24 1.081
C10: C9 1.389, C11 1.389, H25 1.080
C11: C10 1.389, Cl12 1.732, C13 1.386
Cl12: C11 1.732
C13: C11 1.386, C14 1.392, H26 1.081
C14: C8 1.396, C13 1.392, H27 1.082

## C=C[C@@H](S/C=C/P(C)C)S(C)(=O)=O

28
C=C[C@@H](S/C=C/P(C)C)S(C)(=O)=O
C 2.872 2.693 1.764
C 1.745 2.266 2.332
C 0.678 1.461 1.653
S 1.054 1.087 -0.068
C -0.535 0.628 -0.653
C -0.702 -0.201 -1.687
P -2.365 -0.597 -2.294
C -2.025 -0.578 -4.101
C -2.322 -2.416 -2.024
S 0.326 -0.030 2.624
C 1.795 -0.996 2.495
O 0.180 0.396 3.987
O -0.743 -0.732 1.979
H 3.582 3.272 2.337
H 3.107 2.500 0.728
H 1.538 2.480 3.373
H -0.282 1.986 1.707
H -1.380 1.094 -0.159
H 0.164 -0.676 -2.143
H -2.885 -0.989 -4.629
H -1.880 0.448 -4.437
H -1.142 -1.165 -4.354
H -3.203 -2.866 -2.480
H -2.347 -2.617 -0.954
H -1.428 -2.872 -2.453
H 1.611 -1.873 3.110
H 1.950 -1.275 1.457
H 2.632 -0.424 2.885

Bonds of each atom but hydrogen, with their lengths:
C1: C2 1.332, H14 1.081, H15 1.080
C2: C1 1.332, C3 1.499, H16 1.083
C3: C2 1.499, S4 1.801, S10 1.814, H17 1.096
S4: C3 1.801, C5 1.754
C5: S4 1.754, C6 1.336, H18 1.084
C6: C5 1.336, P7 1.814, H19 1.088
P7: C6 1.814, C8 1.839, C9 1.839
C8: P7 1.839, H20 1.090, H21 1.089, H22 1.090
C9: P7 1.839, H23 1.089, H24 1.089, H25 1.091
S10: C3 1.814, C11 1.763, O12 1.435, O13 1.432
C11: S10 1.763, H26 1.087, H27 1.086, H28 1.086
O12: S10 1.435
O13: S10 1.432

## C=CC[C@@H](O)C(=O)O

16
C=CC[C@@H](O)C(=O)O
C 0.942 2.454 0.984
C 0.214 1.765 0.108
C 0.502 0.351 -0.285
C -0.694 -0.555 0.019
O -1.837 -0.116 -0.672
C -0.398 -1.985 -0.367
O -1.011 -2.586 -1.213
O 0.619 -2.513 0.327
H 1.811 2.019 1.460
H 0.690 3.472 1.244
H -0.653 2.220 -0.354
H 0.698 0.290 -1.359
H 1.379 -0.018 0.246
H -0.886 -0.536 1.096
H -2.105 -0.842 -1.248
H 0.731 -3.419 0.013

Bonds of each atom but hydrogen, with their lengths:
C1: C2 1.331, H9 1.082, H10 1.080
C2: C1 1.331, C3 1.496, H11 1.083
C3: C2 1.496, C4 1.531, H12 1.093, H13 1.090
C4: C3 1.531, O5 1.406, C6 1.510, H14 1.094
O5: C4 1.406, H15 0.965
C6: C4 1.510, O7 1.205, O8 1.340
O7: C6 1.205
O8: C6 1.340, H16 0.965